# Acidities of COCCC(=O)OCC#N, calculated (isolated molecules, 298.15 K, from a machine-learned potential, ±0.02 eV)

ion formed,atom,deprotonation enthalpy (eV)
COC[CH-]C(=O)OCC#N,C,15.246
COCCC(=O)O[CH-]C#N,C,15.754